## Conformers, calculated (gas phase, atoms numbered as in the SMILES, hydrogens last, ±0.4 kJ/mol)

### Br[C@H]1CCC[C@@H](Br)O1

conformer: shape, ΔE (kJ/mol)
1: Br1 on C2 equatorial; Br7 on C6 equatorial, 0.0
2: differs in other angles, 7.1

16
Br[C@H]1CCC[C@@H](Br)O1 conformer 1, 0.0 kJ/mol
Br -2.78 -1.74 0.52
C -1.37 -0.43 0.35
C -0.12 -0.87 1.08
C 0.98 0.16 0.84
C 1.16 0.41 -0.66
C -0.19 0.75 -1.26
Br -0.07 0.97 -3.17
O -1.13 -0.28 -1.03
H -1.77 0.50 0.77
H -0.34 -0.98 2.14
H 0.18 -1.84 0.69
H 0.71 1.10 1.33
H 1.92 -0.17 1.28
H 1.86 1.22 -0.85
H 1.53 -0.49 -1.15
H -0.57 1.70 -0.88

16
Br[C@H]1CCC[C@@H](Br)O1 conformer 2, 7.1 kJ/mol
Br 1.22 1.38 2.74
C 0.27 0.95 1.10
C 1.22 0.42 0.06
C 0.47 0.04 -1.22
C -0.98 -0.35 -0.92
C -1.13 -0.88 0.49
Br -0.13 -2.60 0.66
O -0.75 0.03 1.46
H -0.19 1.89 0.80
H 1.74 -0.44 0.47
H 1.97 1.19 -0.14
H 0.47 0.88 -1.93
H 0.98 -0.79 -1.70
H -1.63 0.53 -0.97
H -1.36 -1.08 -1.63
H -2.14 -1.18 0.73

### Br[C@H]1CCC[C@@H](Cc2ccccc2)O1

1: C5-C6-C7-C8 -67°; C6-C7-C8-C9 -77°; Br1 on C2 equatorial; C7 on C6 equatorial, 0.0
2: C5-C6-C7-C8 -170°; C6-C7-C8-C9 -76°; Br1 on C2 equatorial; C7 on C6 equatorial, 0.7
3: C5-C6-C7-C8 53°; C6-C7-C8-C9 -105°; Br1 on C2 equatorial; C7 on C6 equatorial, 0.9
4: C5-C6-C7-C8 48°; C6-C7-C8-C9 -107°, 8.0

### C#C[C@H]1CCC[C@@H](Br)O1

1: C2 on C3 axial; Br8 on C7 axial, 0.0
2: C2 on C3 equatorial; Br8 on C7 equatorial, 3.4
3: differs in other angles, 11.7
4: differs in other angles, 14.6

18
C#C[C@H]1CCC[C@@H](Br)O1 conformer 1, 0.0 kJ/mol
C -1.20 -1.29 2.49
C -0.71 -1.27 1.39
C -0.21 -1.30 0.01
C -1.01 -0.36 -0.90
C -0.62 1.09 -0.63
C 0.88 1.23 -0.86
C 1.66 0.24 -0.01
Br 1.75 0.92 1.86
O 1.20 -1.06 -0.08
H -1.60 -1.29 3.47
H -0.31 -2.32 -0.35
H -2.07 -0.53 -0.73
H -0.78 -0.61 -1.94
H -0.87 1.36 0.40
H -1.17 1.76 -1.29
H 1.23 2.24 -0.64
H 1.11 1.00 -1.90
H 2.71 0.20 -0.28

18
C#C[C@H]1CCC[C@@H](Br)O1 conformer 2, 3.4 kJ/mol
C -2.79 -0.80 -2.09
C -1.81 -0.73 -1.39
C -0.60 -0.62 -0.59
C 0.29 0.53 -1.04
C 1.50 0.63 -0.12
C 1.04 0.71 1.34
C 0.11 -0.44 1.62
Br -0.58 -0.35 3.43
O -1.01 -0.44 0.78
H -3.66 -0.87 -2.70
H -0.04 -1.57 -0.66
H 0.59 0.36 -2.07
H -0.30 1.44 -1.01
H 2.13 -0.25 -0.25
H 2.10 1.50 -0.37
H 0.50 1.64 1.52
H 1.89 0.68 2.02
H 0.63 -1.40 1.56

18
C#C[C@H]1CCC[C@@H](Br)O1 conformer 3, 11.7 kJ/mol
C -0.87 3.45 0.27
C -0.73 2.27 0.04
C -0.51 0.86 -0.27
C 0.96 0.50 -0.29
C 1.14 -0.98 -0.66
C -0.11 -1.79 -0.29
C -0.83 -1.20 0.90
Br 0.37 -1.35 2.50
O -1.24 0.10 0.71
H -1.01 4.48 0.48
H -0.95 0.65 -1.25
H 1.38 0.71 0.69
H 1.47 1.15 -1.00
H 1.33 -1.09 -1.72
H 2.00 -1.39 -0.13
H -0.83 -1.76 -1.12
H 0.12 -2.83 -0.10
H -1.68 -1.78 1.22

18
C#C[C@H]1CCC[C@@H](Br)O1 conformer 4, 14.6 kJ/mol
C -1.55 0.21 2.43
C -1.32 -0.22 1.33
C -1.09 -0.72 -0.04
C -0.99 0.42 -1.08
C 0.47 0.82 -1.31
C 1.30 0.50 -0.08
C 1.27 -1.00 0.13
Br 1.90 -1.43 1.97
O 0.04 -1.58 -0.14
H -1.73 0.58 3.41
H -1.93 -1.37 -0.29
H -1.57 1.27 -0.71
H -1.45 0.08 -2.01
H 0.54 1.87 -1.56
H 0.87 0.26 -2.16
H 0.90 1.01 0.80
H 2.34 0.81 -0.19
H 2.00 -1.52 -0.49

### C#C[C@H]1CCC[C@H](C#N)O1

1: C2 on C3 equatorial; C8 on C7 axial, 0.0
2: C2 on C3 axial; C8 on C7 equatorial, 0.5
3: differs in other angles, 22.6
4: differs in other angles, 22.7
5: differs in other angles, 31.1

19
C#C[C@H]1CCC[C@H](C#N)O1 conformer 1, 0.0 kJ/mol
C 0.80 -3.54 -0.43
C 0.65 -2.37 -0.19
C 0.50 -0.94 0.06
C 0.33 -0.15 -1.24
C 0.09 1.32 -0.93
C -1.09 1.46 0.03
C -0.88 0.57 1.25
C 0.23 1.10 2.08
N 1.12 1.53 2.70
O -0.64 -0.77 0.90
H 0.92 -4.57 -0.63
H 1.39 -0.57 0.59
H 1.22 -0.29 -1.85
H -0.51 -0.57 -1.79
H 0.98 1.75 -0.47
H -0.11 1.88 -1.85
H -2.01 1.11 -0.46
H -1.23 2.49 0.34
H -1.77 0.56 1.88

19
C#C[C@H]1CCC[C@H](C#N)O1 conformer 2, 0.5 kJ/mol
C 1.33 -2.43 1.18
C 0.71 -1.40 1.30
C -0.03 -0.14 1.41
C 0.79 1.05 0.92
C 0.99 0.97 -0.59
C -0.36 0.82 -1.28
C -1.11 -0.36 -0.68
C -2.45 -0.49 -1.26
N -3.49 -0.58 -1.76
O -1.28 -0.21 0.72
H 1.87 -3.34 1.10
H -0.31 0.01 2.46
H 1.74 1.07 1.45
H 0.24 1.96 1.18
H 1.51 1.86 -0.95
H 1.62 0.11 -0.83
H -0.24 0.67 -2.35
H -0.96 1.72 -1.14
H -0.56 -1.29 -0.88

19
C#C[C@H]1CCC[C@H](C#N)O1 conformer 3, 22.6 kJ/mol
C 0.74 -0.42 3.50
C 0.41 -0.22 2.36
C 0.04 0.06 0.98
C 1.14 0.82 0.22
C 1.04 0.51 -1.27
C -0.41 0.27 -1.65
C -0.91 -0.97 -0.90
C -2.37 -0.88 -0.65
N -3.50 -0.77 -0.47
O -0.22 -1.18 0.32
H 1.03 -0.61 4.51
H -0.89 0.65 0.99
H 1.01 1.89 0.41
H 2.11 0.53 0.61
H 1.62 -0.38 -1.50
H 1.46 1.33 -1.86
H -1.02 1.14 -1.38
H -0.54 0.11 -2.72
H -0.72 -1.87 -1.49

19
C#C[C@H]1CCC[C@H](C#N)O1 conformer 4, 22.7 kJ/mol
C -0.56 1.58 2.91
C 0.04 1.26 1.91
C 0.75 0.83 0.70
C 1.04 -0.68 0.72
C 1.08 -1.19 -0.72
C -0.29 -1.01 -1.37
C -0.96 0.25 -0.79
C -1.89 0.86 -1.75
N -2.63 1.28 -2.52
O 0.03 1.22 -0.47
H -1.09 1.89 3.78
H 1.69 1.38 0.62
H 0.26 -1.20 1.27
H 1.97 -0.85 1.24
H 1.38 -2.23 -0.75
H 1.83 -0.62 -1.28
H -0.20 -0.91 -2.45
H -0.93 -1.87 -1.17
H -1.53 0.01 0.11

### C#C[C@H]1CCC[C@@H](C#N)O1

1: C2 on C3 equatorial; C8 on C7 equatorial, 0.0
2: C2 on C3 axial; C8 on C7 axial, 2.0
3: differs in other angles, 22.3
4: differs in other angles, 22.5
5: differs in other angles, 23.2

19
C#C[C@H]1CCC[C@@H](C#N)O1 conformer 1, 0.0 kJ/mol
C -3.53 0.67 -0.74
C -2.34 0.64 -0.57
C -0.90 0.63 -0.31
C -0.59 0.44 1.17
C 0.92 0.35 1.37
C 1.52 -0.71 0.46
C 1.07 -0.44 -0.97
C 1.57 -1.48 -1.89
N 2.01 -2.29 -2.58
O -0.34 -0.43 -1.09
H -4.58 0.69 -0.91
H -0.47 1.58 -0.65
H -1.02 1.26 1.73
H -1.07 -0.48 1.50
H 1.15 0.13 2.41
H 1.37 1.32 1.14
H 1.16 -1.70 0.74
H 2.60 -0.71 0.51
H 1.48 0.52 -1.31

19
C#C[C@H]1CCC[C@@H](C#N)O1 conformer 2, 2.0 kJ/mol
C -0.51 2.88 -0.32
C 0.07 1.87 -0.61
C 0.81 0.65 -0.95
C 1.54 0.08 0.26
C 0.55 -0.54 1.23
C -0.25 -1.61 0.50
C -0.93 -1.01 -0.73
C -2.09 -0.18 -0.33
N -3.03 0.39 0.02
O -0.03 -0.33 -1.57
H -1.05 3.76 -0.06
H 1.53 0.89 -1.73
H 2.24 -0.69 -0.10
H 2.12 0.87 0.73
H 1.08 -0.98 2.08
H -0.12 0.23 1.62
H 0.41 -2.40 0.16
H -1.01 -2.06 1.15
H -1.34 -1.81 -1.35

19
C#C[C@H]1CCC[C@@H](C#N)O1 conformer 3, 22.3 kJ/mol
C 0.96 2.82 0.09
C 1.09 1.65 0.33
C 1.24 0.22 0.64
C 0.11 -0.28 1.54
C -1.25 -0.12 0.84
C -1.10 -0.29 -0.68
C 0.11 -1.15 -0.98
C 0.25 -1.38 -2.43
N 0.30 -1.57 -3.57
O 1.33 -0.57 -0.55
H 0.86 3.85 -0.13
H 2.20 0.08 1.14
H 0.31 -1.33 1.76
H 0.13 0.26 2.48
H -1.94 -0.85 1.24
H -1.66 0.87 1.05
H -0.95 0.68 -1.16
H -1.98 -0.74 -1.12
H -0.01 -2.14 -0.51

19
C#C[C@H]1CCC[C@@H](C#N)O1 conformer 4, 22.5 kJ/mol
C -0.76 2.67 -2.40
C -0.61 1.70 -1.72
C -0.40 0.49 -0.92
C 1.08 0.08 -0.87
C 1.34 -0.76 0.38
C 0.07 -1.50 0.78
C -1.01 -0.46 1.14
C -0.90 -0.10 2.56
N -0.81 0.15 3.69
O -0.87 0.75 0.41
H -0.90 3.54 -3.00
H -1.00 -0.31 -1.36
H 1.31 -0.48 -1.78
H 1.70 0.98 -0.87
H 1.64 -0.12 1.21
H 2.15 -1.47 0.21
H 0.23 -2.16 1.63
H -0.28 -2.11 -0.05
H -2.01 -0.88 0.98

### C#C[C@H]1CCC[C@@H](C(=O)O)O1

1: C6-C7-C8-O9 -57°; C7-C8-O10-H21 0°; C2 on C3 equatorial; C8 on C7 equatorial; hydrogen bond O10-H···O11 1.90 Å, 0.0
2: C6-C7-C8-O9 -79°; C7-C8-O10-H21 -178°; C2 on C3 equatorial; C8 on C7 equatorial, 10.8
3: C6-C7-C8-O9 107°; C7-C8-O10-H21 178°; C2 on C3 equatorial; C8 on C7 equatorial, 11.4
4: C6-C7-C8-O9 -58°; C7-C8-O10-H21 -1°; hydrogen bond O10-H···O11 1.87 Å, 21.1